Relaxed molecules: calculated positions (Å); atoms in no particular order

atom x y z
H1 0.424 -1.684 -0.694
O2 2.786 1.608 0.261
C3 1.792 0.709 0.304
H4 3.525 1.193 -0.201
Si5 -1.745 0.040 0.346
H6 -0.401 -2.765 -1.791
H7 -2.821 -0.302 1.281
O8 -2.657 -1.696 -1.425
C9 0.576 1.295 0.984
H10 -2.050 1.253 -0.437
O11 -0.391 0.330 1.241
C12 -1.599 -1.401 -0.876
N13 -0.430 -2.033 -1.100
H14 0.206 2.104 0.345
O15 1.881 -0.398 -0.156
H16 0.904 1.746 1.921

Bonds of each atom but hydrogen, with their lengths:
O2: C3 1.341, H4 0.965
C3: O2 1.341, C9 1.511, O15 1.202
Si5: H7 1.466, H10 1.476, O11 1.649, C12 1.895
O8: C12 1.228
C9: C3 1.511, O11 1.390, H14 1.095, H16 1.090
O11: Si5 1.649, C9 1.390
C12: Si5 1.895, O8 1.228, N13 1.348
N13: H1 1.008, H6 1.007, C12 1.348
O15: C3 1.202

Double bonds: C3=O15, O8=C12

SMILES: NC(=O)[SiH2]OCC(=O)O

Atoms in the order of the SMILES: N13, C12, O8, Si5, O11, C9, C3, O15, O2

---

atom x y z
H1 -2.594 -0.134 -0.082
H2 -0.125 4.105 0.959
H3 2.335 4.008 1.252
C4 0.498 -3.751 -0.535
C5 0.492 -1.360 -0.831
C6 1.830 3.281 0.617
C7 -1.502 -2.478 -0.109
C8 -1.565 0.034 -0.409
H9 -0.407 2.436 -0.943
H10 -1.358 -4.607 0.118
H11 2.198 -2.608 -1.178
H12 -0.829 0.733 1.552
C13 0.362 3.128 1.007
C14 -0.354 2.168 0.110
H15 -1.613 0.459 -1.414
C16 -0.849 -1.296 -0.450
C17 1.161 -2.576 -0.878
C18 -0.835 -3.699 -0.150
H19 -2.542 -2.442 0.189
H20 1.013 -0.446 -1.088
H21 1.923 3.616 -0.416
H22 1.019 -4.698 -0.566
H23 2.350 2.329 0.706
H24 0.284 2.783 2.039
C25 -0.891 1.014 0.505

Bonds of each atom but hydrogen, with their lengths:
C4: C17 1.392, C18 1.388, H22 1.081
C5: C16 1.396, C17 1.389, H20 1.083
C6: H3 1.089, C13 1.527, H21 1.090, H23 1.088
C7: C16 1.393, C18 1.392, H19 1.082
C8: H1 1.093, H15 1.092, C16 1.511, C25 1.500
C13: H2 1.093, C6 1.527, C14 1.496, H24 1.091
C14: H9 1.088, C13 1.496, C25 1.333
C16: C5 1.396, C7 1.393, C8 1.511
C17: C4 1.392, C5 1.389, H11 1.080
C18: C4 1.388, C7 1.392, H10 1.082
C25: C8 1.500, H12 1.086, C14 1.333

Double bond: C14=C25
Aromatic bonds: C4:C17, C4:C18, C5:C16, C5:C17, C7:C16, C7:C18

SMILES: CC/C=C/Cc1ccccc1

Atoms in the order of the SMILES: C6, C13, C14, C25, C8, C16, C5, C17, C4, C18, C7

---

atom x y z
H1 -2.735 -1.823 -0.237
H2 2.552 0.086 1.454
C3 -2.332 -0.834 -0.422
C4 2.157 -0.239 0.492
O5 -0.341 -1.859 0.293
H6 2.978 -0.217 -0.223
H7 0.938 2.571 -0.365
Br8 -3.360 0.420 0.650
C9 -0.193 0.481 -0.181
H10 -2.482 -0.537 -1.457
C11 -0.860 -0.812 -0.049
C12 1.114 0.724 0.053
H13 -0.820 1.311 -0.485
H14 1.752 -1.238 0.576
O15 1.634 1.962 -0.100

Bonds of each atom but hydrogen, with their lengths:
C3: H1 1.084, Br8 1.944, H10 1.087, C11 1.519
C4: H2 1.090, H6 1.089, C12 1.486, H14 1.081
O5: C11 1.218
Br8: C3 1.944
C9: C11 1.461, C12 1.350, H13 1.084
C11: C3 1.519, O5 1.218, C9 1.461
C12: C4 1.486, C9 1.350, O15 1.351
O15: H7 0.962, C12 1.351

Double bonds: O5=C11, C9=C12

SMILES: C/C(O)=C\C(=O)CBr

Atoms in the order of the SMILES: C4, C12, O15, C9, C11, O5, C3, Br8

---

atom x y z
S1 -1.599 -0.274 1.293
C2 -0.498 0.982 0.673
H3 2.299 -1.359 -1.214
H4 -0.063 -1.788 -1.355
H5 1.577 1.142 0.035
N6 -0.410 1.269 -0.752
Si7 1.016 -1.276 -0.491
H8 -0.401 1.853 1.304
H9 -2.733 0.416 1.113
H10 -0.993 0.606 -1.253
C11 0.696 0.523 -0.088
H12 1.108 -2.094 0.734

Bonds of each atom but hydrogen, with their lengths:
S1: C2 1.782, H9 1.340
C2: S1 1.782, N6 1.456, H8 1.080, C11 1.488
N6: C2 1.456, H10 1.015, C11 1.490
Si7: H3 1.475, H4 1.474, C11 1.871, H12 1.476
C11: C2 1.488, H5 1.084, N6 1.490, Si7 1.871

SMILES: [SiH3][C@H]1N[C@H]1S

Atoms in the order of the SMILES: Si7, C11, N6, C2, S1